Computed effects of one substituent (gas phase, 298.15 K, machine-learned potential, ±0.4 kcal/mol):

Bond dissociation enthalpy:

{"substituent": "dimethylamino", "molecule": "CN(C)CC#CCCN", "product": "CN(C)CC#C[CH]CN + [H]", "bond_dissociation_enthalpy_kcal_per_mol": 89.2}
{"substituent": "hydroxy", "molecule": "NCCC#CCO", "product": "NC[CH]C#CCO + [H]", "bond_dissociation_enthalpy_kcal_per_mol": 89.4}
{"substituent": "cyclopropyl", "molecule": "NCCC#CCC1CC1", "product": "NC[CH]C#CCC1CC1 + [H]", "bond_dissociation_enthalpy_kcal_per_mol": 89.5}
{"substituent": "ethynyl", "molecule": "C#CCC#CCCN", "product": "C#CCC#C[CH]CN + [H]", "bond_dissociation_enthalpy_kcal_per_mol": 89.5}
{"substituent": "H", "molecule": "CC#CCCN", "product": "CC#C[CH]CN + [H]", "bond_dissociation_enthalpy_kcal_per_mol": 89.6}
{"substituent": "benzyl", "molecule": "NCCC#CCCc1ccccc1", "product": "NC[CH]C#CCCc1ccccc1 + [H]", "bond_dissociation_enthalpy_kcal_per_mol": 89.6}
{"substituent": "tert-butyl", "molecule": "CC(C)(C)CC#CCCN", "product": "CC(C)(C)CC#C[CH]CN + [H]", "bond_dissociation_enthalpy_kcal_per_mol": 89.7}
{"substituent": "mercapto", "molecule": "NCCC#CCS", "product": "NC[CH]C#CCS + [H]", "bond_dissociation_enthalpy_kcal_per_mol": 89.7}
{"substituent": "formyl", "molecule": "NCCC#CCC=O", "product": "NC[CH]C#CCC=O + [H]", "bond_dissociation_enthalpy_kcal_per_mol": 89.7}
{"substituent": "acetyl", "molecule": "CC(=O)CC#CCCN", "product": "CC(=O)CC#C[CH]CN + [H]", "bond_dissociation_enthalpy_kcal_per_mol": 89.7}
{"substituent": "acetamido", "molecule": "CC(=O)NCC#CCCN", "product": "CC(=O)NCC#C[CH]CN + [H]", "bond_dissociation_enthalpy_kcal_per_mol": 90.1}
{"substituent": "nitro", "molecule": "NCCC#CC[N+](=O)[O-]", "product": "NC[CH]C#CC[N+](=O)[O-] + [H]", "bond_dissociation_enthalpy_kcal_per_mol": 90.8}

{"substituent": "ethynyl", "molecule": "C#CCC(=O)SCCOC", "product": "C#C[CH2] + COCCS[C]=O", "bond_dissociation_enthalpy_kcal_per_mol": 68.9}
{"substituent": "formyl", "molecule": "COCCSC(=O)CC=O", "product": "COCCS[C]=O + [CH2]C=O", "bond_dissociation_enthalpy_kcal_per_mol": 74.3}
{"substituent": "methylthio", "molecule": "COCCSC(=O)CSC", "product": "COCCS[C]=O + [CH2]SC", "bond_dissociation_enthalpy_kcal_per_mol": 74.9}
{"substituent": "mercapto", "molecule": "COCCSC(=O)CS", "product": "COCCS[C]=O + [CH2]S", "bond_dissociation_enthalpy_kcal_per_mol": 75.6}
{"substituent": "fluoromethyl", "molecule": "COCCSC(=O)CCF", "product": "COCCS[C]=O + [CH2]CF", "bond_dissociation_enthalpy_kcal_per_mol": 83.1}
{"substituent": "propargyl", "molecule": "C#CCCC(=O)SCCOC", "product": "C#CC[CH2] + COCCS[C]=O", "bond_dissociation_enthalpy_kcal_per_mol": 83.6}
{"substituent": "H", "molecule": "COCCSC(C)=O", "product": "COCCS[C]=O + [CH3]", "bond_dissociation_enthalpy_kcal_per_mol": 83.7}

Deprotonation enthalpy:

{"substituent": "nitro", "molecule": "O=[N+]([O-])c1ccc(F)[nH]1", "product": "O=[N+]([O-])c1ccc(F)[n-]1", "deprotonation_enthalpy_kcal_per_mol": 325.5}
{"substituent": "methylsulfonyl", "molecule": "CS(=O)(=O)c1ccc(F)[nH]1", "product": "CS(=O)(=O)c1ccc(F)[n-]1", "deprotonation_enthalpy_kcal_per_mol": 327.9}
{"substituent": "chloro", "molecule": "Fc1ccc(Cl)[nH]1", "product": "Fc1ccc(Cl)[n-]1", "deprotonation_enthalpy_kcal_per_mol": 337.1}
{"substituent": "fluoro", "molecule": "Fc1ccc(F)[nH]1", "product": "Fc1ccc(F)[n-]1", "deprotonation_enthalpy_kcal_per_mol": 337.8}
{"substituent": "methoxycarbonyl", "molecule": "COC(=O)c1ccc(F)[nH]1", "product": "COC(=O)c1ccc(F)[n-]1", "deprotonation_enthalpy_kcal_per_mol": 338.6}
{"substituent": "mercapto", "molecule": "Fc1ccc(S)[nH]1", "product": "Fc1ccc(S)[n-]1", "deprotonation_enthalpy_kcal_per_mol": 340.7}
{"substituent": "methoxy", "molecule": "COc1ccc(F)[nH]1", "product": "COc1ccc(F)[n-]1", "deprotonation_enthalpy_kcal_per_mol": 344.9}
{"substituent": "aminomethyl", "molecule": "NCc1ccc(F)[nH]1", "product": "NCc1ccc(F)[n-]1", "deprotonation_enthalpy_kcal_per_mol": 345.3}
{"substituent": "tert-butyl", "molecule": "CC(C)(C)c1ccc(F)[nH]1", "product": "CC(C)(C)c1ccc(F)[n-]1", "deprotonation_enthalpy_kcal_per_mol": 345.6}
{"substituent": "isopropyl", "molecule": "CC(C)c1ccc(F)[nH]1", "product": "CC(C)c1ccc(F)[n-]1", "deprotonation_enthalpy_kcal_per_mol": 346.4}
{"substituent": "ethyl", "molecule": "CCc1ccc(F)[nH]1", "product": "CCc1ccc(F)[n-]1", "deprotonation_enthalpy_kcal_per_mol": 347.4}
{"substituent": "H", "molecule": "Fc1ccc[nH]1", "product": "Fc1ccc[n-]1", "deprotonation_enthalpy_kcal_per_mol": 348.4}